Bond lengths and angles (computed, gas phase, atoms numbered as in the SMILES, hydrogens last):

CS[C@@H]1CCC[C@H](NC(=O)c2ccccc2)[C@@H]2SCCC[C@H]21

{"bond": "C1-S2", "length_angstrom": 1.800}
{"bond": "S2-C3", "length_angstrom": 1.826}
{"bond": "C3-C4", "length_angstrom": 1.535}
{"bond": "C4-C5", "length_angstrom": 1.528}
{"bond": "C5-C6", "length_angstrom": 1.525}
{"bond": "C6-C7", "length_angstrom": 1.533}
{"bond": "C7-N8", "length_angstrom": 1.451}
{"bond": "N8-C9", "length_angstrom": 1.354}
{"bond": "C9=O10", "length_angstrom": 1.224}
{"bond": "C9-C11", "length_angstrom": 1.497}
{"bond": "C11:C12", "length_angstrom": 1.395}
{"bond": "C12:C13", "length_angstrom": 1.390}
{"bond": "C13:C14", "length_angstrom": 1.390}
{"bond": "C14:C15", "length_angstrom": 1.392}
{"bond": "C15:C16", "length_angstrom": 1.388}
{"bond": "C7-C17", "length_angstrom": 1.530}
{"bond": "C17-S18", "length_angstrom": 1.826}
{"bond": "S18-C19", "length_angstrom": 1.805}
{"bond": "C19-C20", "length_angstrom": 1.519}
{"bond": "C20-C21", "length_angstrom": 1.527}
{"bond": "C21-C22", "length_angstrom": 1.533}
{"bond": "C22-C3", "length_angstrom": 1.551}
{"bond": "C16:C11", "length_angstrom": 1.394}
{"bond": "C22-C17", "length_angstrom": 1.540}
{"bond": "C1-H23", "length_angstrom": 1.088}
{"bond": "C1-H24", "length_angstrom": 1.087}
{"bond": "C1-H25", "length_angstrom": 1.089}
{"bond": "C3-H26", "length_angstrom": 1.094}
{"bond": "C4-H27", "length_angstrom": 1.090}
{"bond": "C4-H28", "length_angstrom": 1.093}
{"bond": "C5-H29", "length_angstrom": 1.091}
{"bond": "C5-H30", "length_angstrom": 1.093}
{"bond": "C6-H31", "length_angstrom": 1.089}
{"bond": "C6-H32", "length_angstrom": 1.094}
{"bond": "C7-H33", "length_angstrom": 1.092}
{"bond": "N8-H34", "length_angstrom": 1.006}
{"bond": "C12-H35", "length_angstrom": 1.082}
{"bond": "C13-H36", "length_angstrom": 1.081}
{"bond": "C14-H37", "length_angstrom": 1.081}
{"bond": "C15-H38", "length_angstrom": 1.081}
{"bond": "C16-H39", "length_angstrom": 1.080}
{"bond": "C17-H40", "length_angstrom": 1.096}
{"bond": "C19-H41", "length_angstrom": 1.092}
{"bond": "C19-H42", "length_angstrom": 1.089}
{"bond": "C20-H43", "length_angstrom": 1.093}
{"bond": "C20-H44", "length_angstrom": 1.092}
{"bond": "C21-H45", "length_angstrom": 1.094}
{"bond": "C21-H46", "length_angstrom": 1.089}
{"bond": "C22-H47", "length_angstrom": 1.094}

{"angle": "C1-S2-C3", "value_degrees": 99.1}
{"angle": "S2-C3-C4", "value_degrees": 110.1}
{"angle": "S2-C3-C22", "value_degrees": 111.6}
{"angle": "C4-C3-C22", "value_degrees": 110.4}
{"angle": "C3-C4-C5", "value_degrees": 116.1}
{"angle": "C4-C5-C6", "value_degrees": 116.4}
{"angle": "C5-C6-C7", "value_degrees": 111.1}
{"angle": "C6-C7-N8", "value_degrees": 112.6}
{"angle": "C6-C7-C17", "value_degrees": 114.3}
{"angle": "N8-C7-C17", "value_degrees": 109.4}
{"angle": "C7-N8-C9", "value_degrees": 120.2}
{"angle": "N8-C9-O10", "value_degrees": 122.0}
{"angle": "N8-C9-C11", "value_degrees": 116.2}
{"angle": "O10-C9-C11", "value_degrees": 121.8}

CS[C@@H]1CCC[C@H](NC(=O)c2ccccc2)[C@H]2SCCC[C@@H]21

{"bond": "C1-S2", "length_angstrom": 1.799}
{"bond": "S2-C3", "length_angstrom": 1.822}
{"bond": "C3-C4", "length_angstrom": 1.533}
{"bond": "C4-C5", "length_angstrom": 1.527}
{"bond": "C5-C6", "length_angstrom": 1.524}
{"bond": "C6-C7", "length_angstrom": 1.535}
{"bond": "C7-N8", "length_angstrom": 1.454}
{"bond": "N8-C9", "length_angstrom": 1.356}
{"bond": "C9=O10", "length_angstrom": 1.223}
{"bond": "C9-C11", "length_angstrom": 1.497}
{"bond": "C11:C12", "length_angstrom": 1.394}
{"bond": "C12:C13", "length_angstrom": 1.388}
{"bond": "C13:C14", "length_angstrom": 1.392}
{"bond": "C14:C15", "length_angstrom": 1.390}
{"bond": "C15:C16", "length_angstrom": 1.390}
{"bond": "C7-C17", "length_angstrom": 1.541}
{"bond": "C17-S18", "length_angstrom": 1.826}
{"bond": "S18-C19", "length_angstrom": 1.806}
{"bond": "C19-C20", "length_angstrom": 1.519}
{"bond": "C20-C21", "length_angstrom": 1.526}
{"bond": "C21-C22", "length_angstrom": 1.533}
{"bond": "C22-C3", "length_angstrom": 1.538}
{"bond": "C16:C11", "length_angstrom": 1.395}
{"bond": "C22-C17", "length_angstrom": 1.542}
{"bond": "C1-H23", "length_angstrom": 1.088}
{"bond": "C1-H24", "length_angstrom": 1.088}
{"bond": "C1-H25", "length_angstrom": 1.087}
{"bond": "C3-H26", "length_angstrom": 1.093}
{"bond": "C4-H27", "length_angstrom": 1.093}
{"bond": "C4-H28", "length_angstrom": 1.090}
{"bond": "C5-H29", "length_angstrom": 1.094}
{"bond": "C5-H30", "length_angstrom": 1.092}
{"bond": "C6-H31", "length_angstrom": 1.090}
{"bond": "C6-H32", "length_angstrom": 1.095}
{"bond": "C7-H33", "length_angstrom": 1.092}
{"bond": "N8-H34", "length_angstrom": 1.006}
{"bond": "C12-H35", "length_angstrom": 1.080}
{"bond": "C13-H36", "length_angstrom": 1.081}
{"bond": "C14-H37", "length_angstrom": 1.081}
{"bond": "C15-H38", "length_angstrom": 1.081}
{"bond": "C16-H39", "length_angstrom": 1.082}
{"bond": "C17-H40", "length_angstrom": 1.095}
{"bond": "C19-H41", "length_angstrom": 1.089}
{"bond": "C19-H42", "length_angstrom": 1.092}
{"bond": "C20-H43", "length_angstrom": 1.092}
{"bond": "C20-H44", "length_angstrom": 1.092}
{"bond": "C21-H45", "length_angstrom": 1.095}
{"bond": "C21-H46", "length_angstrom": 1.090}
{"bond": "C22-H47", "length_angstrom": 1.094}

{"angle": "C1-S2-C3", "value_degrees": 98.4}
{"angle": "S2-C3-C4", "value_degrees": 113.0}
{"angle": "S2-C3-C22", "value_degrees": 109.0}
{"angle": "C4-C3-C22", "value_degrees": 114.9}
{"angle": "C3-C4-C5", "value_degrees": 111.3}
{"angle": "C4-C5-C6", "value_degrees": 116.0}
{"angle": "C5-C6-C7", "value_degrees": 116.7}
{"angle": "C6-C7-N8", "value_degrees": 108.3}
{"angle": "C6-C7-C17", "value_degrees": 110.8}
{"angle": "N8-C7-C17", "value_degrees": 111.4}
{"angle": "C7-N8-C9", "value_degrees": 120.3}
{"angle": "N8-C9-O10", "value_degrees": 122.1}
{"angle": "N8-C9-C11", "value_degrees": 116.2}
{"angle": "O10-C9-C11", "value_degrees": 121.7}

CS[C@@H]1CCC[C@@H](N[C@H]2CCCO2)N1

{"bond": "C1-S2", "length_angstrom": 1.799}
{"bond": "S2-C3", "length_angstrom": 1.850}
{"bond": "C3-C4", "length_angstrom": 1.524}
{"bond": "C4-C5", "length_angstrom": 1.526}
{"bond": "C5-C6", "length_angstrom": 1.526}
{"bond": "C6-C7", "length_angstrom": 1.524}
{"bond": "C7-N8", "length_angstrom": 1.451}
{"bond": "N8-C9", "length_angstrom": 1.450}
{"bond": "C9-C10", "length_angstrom": 1.523}
{"bond": "C10-C11", "length_angstrom": 1.538}
{"bond": "C11-C12", "length_angstrom": 1.538}
{"bond": "C12-O13", "length_angstrom": 1.428}
{"bond": "C7-N14", "length_angstrom": 1.457}
{"bond": "N14-C3", "length_angstrom": 1.441}
{"bond": "O13-C9", "length_angstrom": 1.411}
{"bond": "C1-H15", "length_angstrom": 1.089}
{"bond": "C1-H16", "length_angstrom": 1.089}
{"bond": "C1-H17", "length_angstrom": 1.087}
{"bond": "C3-H18", "length_angstrom": 1.090}
{"bond": "C4-H19", "length_angstrom": 1.092}
{"bond": "C4-H20", "length_angstrom": 1.090}
{"bond": "C5-H21", "length_angstrom": 1.092}
{"bond": "C5-H22", "length_angstrom": 1.090}
{"bond": "C6-H23", "length_angstrom": 1.091}
{"bond": "C6-H24", "length_angstrom": 1.094}
{"bond": "C7-H25", "length_angstrom": 1.097}
{"bond": "N8-H26", "length_angstrom": 1.013}
{"bond": "C9-H27", "length_angstrom": 1.094}
{"bond": "C10-H28", "length_angstrom": 1.089}
{"bond": "C10-H29", "length_angstrom": 1.088}
{"bond": "C11-H30", "length_angstrom": 1.087}
{"bond": "C11-H31", "length_angstrom": 1.087}
{"bond": "C12-H32", "length_angstrom": 1.087}
{"bond": "C12-H33", "length_angstrom": 1.091}
{"bond": "N14-H34", "length_angstrom": 1.012}

{"angle": "C1-S2-C3", "value_degrees": 98.7}
{"angle": "S2-C3-C4", "value_degrees": 107.6}
{"angle": "S2-C3-N14", "value_degrees": 115.7}
{"angle": "C4-C3-N14", "value_degrees": 109.6}
{"angle": "C3-C4-C5", "value_degrees": 111.4}
{"angle": "C4-C5-C6", "value_degrees": 110.6}
{"angle": "C5-C6-C7", "value_degrees": 110.7}
{"angle": "C6-C7-N8", "value_degrees": 115.1}
{"angle": "C6-C7-N14", "value_degrees": 108.0}
{"angle": "N8-C7-N14", "value_degrees": 106.6}
{"angle": "C7-N8-C9", "value_degrees": 114.6}
{"angle": "N8-C9-C10", "value_degrees": 109.8}
{"angle": "N8-C9-O13", "value_degrees": 110.0}
{"angle": "C10-C9-O13", "value_degrees": 104.3}

CS[C@@H]1CCC[C@H](N[C@@H]2CCCO2)N1

{"bond": "C1-S2", "length_angstrom": 1.802}
{"bond": "S2-C3", "length_angstrom": 1.805}
{"bond": "C3-C4", "length_angstrom": 1.520}
{"bond": "C4-C5", "length_angstrom": 1.526}
{"bond": "C5-C6", "length_angstrom": 1.524}
{"bond": "C6-C7", "length_angstrom": 1.518}
{"bond": "C7-N8", "length_angstrom": 1.446}
{"bond": "N8-C9", "length_angstrom": 1.430}
{"bond": "C9-C10", "length_angstrom": 1.534}
{"bond": "C10-C11", "length_angstrom": 1.526}
{"bond": "C11-C12", "length_angstrom": 1.518}
{"bond": "C12-O13", "length_angstrom": 1.423}
{"bond": "C7-N14", "length_angstrom": 1.465}
{"bond": "N14-C3", "length_angstrom": 1.453}
{"bond": "O13-C9", "length_angstrom": 1.452}
{"bond": "C1-H15", "length_angstrom": 1.088}
{"bond": "C1-H16", "length_angstrom": 1.089}
{"bond": "C1-H17", "length_angstrom": 1.087}
{"bond": "C3-H18", "length_angstrom": 1.103}
{"bond": "C4-H19", "length_angstrom": 1.090}
{"bond": "C4-H20", "length_angstrom": 1.092}
{"bond": "C5-H21", "length_angstrom": 1.090}
{"bond": "C5-H22", "length_angstrom": 1.094}
{"bond": "C6-H23", "length_angstrom": 1.090}
{"bond": "C6-H24", "length_angstrom": 1.093}
{"bond": "C7-H25", "length_angstrom": 1.103}
{"bond": "N8-H26", "length_angstrom": 1.014}
{"bond": "C9-H27", "length_angstrom": 1.090}
{"bond": "C10-H28", "length_angstrom": 1.091}
{"bond": "C10-H29", "length_angstrom": 1.087}
{"bond": "C11-H30", "length_angstrom": 1.089}
{"bond": "C11-H31", "length_angstrom": 1.088}
{"bond": "C12-H32", "length_angstrom": 1.096}
{"bond": "C12-H33", "length_angstrom": 1.087}
{"bond": "N14-H34", "length_angstrom": 1.013}

{"angle": "C1-S2-C3", "value_degrees": 99.5}
{"angle": "S2-C3-C4", "value_degrees": 108.9}
{"angle": "S2-C3-N14", "value_degrees": 111.4}
{"angle": "C4-C3-N14", "value_degrees": 109.2}
{"angle": "C3-C4-C5", "value_degrees": 109.9}
{"angle": "C4-C5-C6", "value_degrees": 111.3}
{"angle": "C5-C6-C7", "value_degrees": 110.7}
{"angle": "C6-C7-N8", "value_degrees": 110.9}
{"angle": "C6-C7-N14", "value_degrees": 108.5}
{"angle": "N8-C7-N14", "value_degrees": 111.0}
{"angle": "C7-N8-C9", "value_degrees": 116.2}
{"angle": "N8-C9-C10", "value_degrees": 111.3}
{"angle": "N8-C9-O13", "value_degrees": 114.9}
{"angle": "C10-C9-O13", "value_degrees": 105.5}